**Conformers (computed, gas phase, atoms numbered as in the SMILES, hydrogens last, ±0.1 kcal/mol)**

CS(=O)(=O)CCc1cccc(C(N)=O)c1

| conformer | shape | energy above the lowest (kcal/mol) |
| --- | --- | --- |
| 1 | C1-S2-C5-C6 84°; S2-C5-C6-C7 -66°; C5-C6-C7-C8 110°; C10-C11-C12-N13 22°; C11-C12-N13-H26 173° | 0.00 |
| 2 | C1-S2-C5-C6 -86°; S2-C5-C6-C7 67°; C5-C6-C7-C8 74°; C10-C11-C12-N13 166°; C11-C12-N13-H26 -13° | 0.27 |
| 3 | C1-S2-C5-C6 84°; S2-C5-C6-C7 -67°; C5-C6-C7-C8 110°; C10-C11-C12-N13 -15°; C11-C12-N13-H26 -19° | 0.33 |
| 4 | C1-S2-C5-C6 162°; S2-C5-C6-C7 76°; C5-C6-C7-C8 99°; C10-C11-C12-N13 -152°; C11-C12-N13-H26 172° | 0.43 |

CS(=O)(=O)CCc1cccc(C2CC2)c1

| conformer | shape | energy above the lowest (kcal/mol) |
| --- | --- | --- |
| 1 | C1-S2-C5-C6 84°; S2-C5-C6-C7 -65°; C5-C6-C7-C8 -71°; C10-C11-C12-C13 144° | 0.00 |
| 2 | C1-S2-C5-C6 82°; S2-C5-C6-C7 -66°; C5-C6-C7-C8 109°; C10-C11-C12-C13 -144° | 0.68 |
| 3 | C1-S2-C5-C6 -180°; S2-C5-C6-C7 -180°; C5-C6-C7-C8 90°; C10-C11-C12-C13 35° | 1.54 |
| 4 | C1-S2-C5-C6 83°; S2-C5-C6-C7 -67°; C5-C6-C7-C8 107°; C10-C11-C12-C13 -132° | 1.65 |
| 5 | C1-S2-C5-C6 82°; S2-C5-C6-C7 -68°; C5-C6-C7-C8 110°; C10-C11-C12-C13 61° | 1.68 |

CS(=O)(=O)CCc1cccc(CO)c1

| conformer | shape | energy above the lowest (kcal/mol) |
| --- | --- | --- |
| 1 | C1-S2-C5-C6 83°; S2-C5-C6-C7 -66°; C5-C6-C7-C8 110°; C10-C11-C12-O13 -155°; C11-C12-O13-H27 -172° | 0.00 |
| 2 | C1-S2-C5-C6 83°; S2-C5-C6-C7 -68°; C5-C6-C7-C8 109°; C10-C11-C12-O13 -50°; C11-C12-O13-H27 -56° | 0.06 |
| 3 | C1-S2-C5-C6 84°; S2-C5-C6-C7 -66°; C5-C6-C7-C8 -72°; C10-C11-C12-O13 13°; C11-C12-O13-H27 -176° | 0.11 |
| 4 | C1-S2-C5-C6 -179°; S2-C5-C6-C7 179°; C5-C6-C7-C8 98°; C10-C11-C12-O13 -157°; C11-C12-O13-H27 -170° | 1.21 |